Torsional profiles (computed, isolated molecules, the rest relaxed at each angle, atoms numbered as in the SMILES, hydrogens last, ±0.1 kcal/mol)

FC(F)c1cccc(CCl)c1

F1-C2-C4-C5 angle (degrees): energy (kcal/mol)
0: 0.4
60: 0.1
120: 0.1
180: 0.2
240: 0.1
300: 0.1

COC(=O)C1=NOCC1

O2-C3-C5-N6 angle (degrees): energy (kcal/mol)
0: 0.0
60: 2.5
120: 3.5
180: 1.5
240: 3.5
300: 2.5

O[C@@H](Cl)c1cccs1

O1-C2-C4-C5 angle (degrees): energy (kcal/mol)
0: 0.8
60: 0.8
120: 1.0
180: 1.0
240: 0.3
300: 1.6